Computed reaction enthalpies from bond strengths (isolated molecules, 298.15 K, bond dissociation enthalpies in kcal/mol, ±0.5 kcal/mol)

CCCC(N)CS + O (water) -> NC(O)CS + CCC (propane)
Broken: C-C in CCCC(N)CS 81.1, O-H in O (water) 118.6
Formed: C-O in NC(O)CS 93.7, C-H in CCC (propane) 101.4
ΔH = 199.7 - 195.1 = 4.6 kcal/mol